## Calculated enthalpies of isomers (isolated molecules, 298.15 K, from a machine-learned potential, ±1 kJ/mol)

### C16H15Br

isomer,ΔH relative to the lowest isomer listed (kJ/mol)
Brc1cccc(/C=C\CCc2ccccc2)c1,0.4
Brc1cccc(/C=C/CCc2ccccc2)c1,0.0

### C6H8O4

isomer,ΔH relative to the lowest isomer listed (kJ/mol)
O=C[C@H](C[C@H]1CO1)C(=O)O,3.1
O=C[C@H](C[C@@H]1CO1)C(=O)O,0.0

### C16H25N4OPS2

isomer,ΔH relative to the lowest isomer listed (kJ/mol)
CP(C)c1nncc(OC[C@H]2CC[C@H]3CCCN[C@]34SCS[C@@H]24)n1,10.8
CP(C)c1nncc(OC[C@H]2CC[C@@H]3CCCN[C@]34SCS[C@H]24)n1,0.0
CP(C)c1nncc(OC[C@H]2CC[C@@H]3CCCN[C@]34SCS[C@@H]24)n1,77.4
CP(C)c1nncc(OC[C@H]2CC[C@H]3CCCN[C@]34SCS[C@H]24)n1,30.4

### C9H12O2

isomer,ΔH relative to the lowest isomer listed (kJ/mol)
CC(=O)[C@H]1C=CCC[C@H]1C=O,4.5
CC(=O)[C@H]1C=CCC[C@@H]1C=O,0.0

### C6H11NO3

isomer,ΔH relative to the lowest isomer listed (kJ/mol)
N[C@H]1CCC[C@@H](C(=O)O)O1,0.0
N[C@H]1CCC[C@H](C(=O)O)O1,11.5

### C14H12O3S

isomer,ΔH relative to the lowest isomer listed (kJ/mol)
O=C(/C=C\[C@H](O)c1cccs1)Oc1ccccc1,3.6
O=C(/C=C/[C@H](O)c1cccs1)Oc1ccccc1,0.0